## Conformers of C[S@](=O)C=C=CCc1cccs1, calculated (gas phase, atoms numbered as in the SMILES, hydrogens last, ±0.1 kcal/mol)

conformer: shape, relative energy (kcal/mol)
- 1: C1-S2-C4-C5 -113°; C5-C6-C7-C8 -7°; C6-C7-C8-C9 -97°, 0.00
- 2: C1-S2-C4-C5 -115°; C5-C6-C7-C8 -10°; C6-C7-C8-C9 88°, 0.05
- 3: C1-S2-C4-C5 -116°; C5-C6-C7-C8 -116°; C6-C7-C8-C9 -125°, 1.58